**Conformers, computed (gas phase, atoms numbered as in the SMILES, hydrogens last, ±0.4 kJ/mol)**

CC(=O)Oc1nccc(Cl)n1:

conformer	shape	energy above the lowest (kJ/mol)
1	C1-C2-O4-C5 180°; C2-O4-C5-N6 -91°	0.00
2	C1-C2-O4-C5 -34°; C2-O4-C5-N6 147°	14.43

CC(=O)Nc1cccc(CCS(C)(=O)=O)c1:

conformer	shape	energy above the lowest (kJ/mol)
1	C1-C2-N4-C5 -177°; C2-N4-C5-C6 -1°; C8-C9-C10-C11 71°; C9-C10-C11-S12 65°; C10-C11-S12-C13 -85°	0.00
2	C1-C2-N4-C5 176°; C2-N4-C5-C6 -165°; C8-C9-C10-C11 113°; C9-C10-C11-S12 -67°; C10-C11-S12-C13 81°	0.13
3	C1-C2-N4-C5 176°; C2-N4-C5-C6 2°; C8-C9-C10-C11 109°; C9-C10-C11-S12 -69°; C10-C11-S12-C13 81°	4.71
4	C1-C2-N4-C5 -175°; C2-N4-C5-C6 172°; C8-C9-C10-C11 -94°; C9-C10-C11-S12 178°; C10-C11-S12-C13 70°	5.34
5	C1-C2-N4-C5 175°; C2-N4-C5-C6 -167°; C8-C9-C10-C11 109°; C9-C10-C11-S12 -177°; C10-C11-S12-C13 -177°	5.72

CC(C)(C)COC(=O)/C=C\C1CCC1:

conformer	shape	energy above the lowest (kJ/mol)
1	C1-C2-C5-O6 180°; C2-C5-O6-C7 -179°; C5-O6-C7-O8 -1°; O6-C7-C9-C10 -177°; C9-C10-C11-C12 126°	0.00
2	C1-C2-C5-O6 61°; C2-C5-O6-C7 -105°; C5-O6-C7-O8 -1°; O6-C7-C9-C10 -172°; C9-C10-C11-C12 162°	1.79
3	C1-C2-C5-O6 180°; C2-C5-O6-C7 -105°; C5-O6-C7-O8 -1°; O6-C7-C9-C10 173°; C9-C10-C11-C12 97°	1.93

C[Si](C)(C)[C@@H](N)C(=O)NCS(C)(=O)=O:

conformer	shape	energy above the lowest (kJ/mol)
1	C1-Si2-C5-N6 179°; Si2-C5-N6-H25 -158°; Si2-C5-C7-O8 76°; C5-C7-N9-C10 176°; C7-N9-C10-S11 -93°	0.00
2	C1-Si2-C5-N6 164°; Si2-C5-N6-H25 -159°; Si2-C5-C7-O8 72°; C5-C7-N9-C10 -180°; C7-N9-C10-S11 96°	0.25

C=C[C@@H](O/C=C/C1CC1)S(C)(=O)=O:

conformer	shape	energy above the lowest (kJ/mol)
1	C1-C2-C3-O4 -1°; C2-C3-O4-C5 -89°; C3-O4-C5-C6 13°; C5-C6-C7-C8 -145°; C2-C3-S10-C11 -69°	0.00
2	C1-C2-C3-O4 3°; C2-C3-O4-C5 -143°; C3-O4-C5-C6 -16°; C5-C6-C7-C8 101°; C2-C3-S10-C11 -66°	2.52
3	C1-C2-C3-O4 1°; C2-C3-O4-C5 -93°; C3-O4-C5-C6 169°; C5-C6-C7-C8 -27°; C2-C3-S10-C11 -69°	5.84
4	C1-C2-C3-O4 14°; C2-C3-O4-C5 62°; C3-O4-C5-C6 170°; C5-C6-C7-C8 98°; C2-C3-S10-C11 -177°	6.53
5	C1-C2-C3-O4 147°; C2-C3-O4-C5 -78°; C3-O4-C5-C6 1°; C5-C6-C7-C8 30°; C2-C3-S10-C11 -172°	6.92

C=C[C@@H](O/C=C\C1CC1)S(C)(=O)=O:

conformer	shape	energy above the lowest (kJ/mol)
1	C1-C2-C3-O4 1°; C2-C3-O4-C5 -158°; C3-O4-C5-C6 -170°; C5-C6-C7-C8 -148°; C2-C3-S10-C11 -71°	0.00
2	C1-C2-C3-O4 -1°; C2-C3-O4-C5 -95°; C3-O4-C5-C6 -152°; C5-C6-C7-C8 149°; C2-C3-S10-C11 -69°	6.47
3	C1-C2-C3-O4 155°; C2-C3-O4-C5 -155°; C3-O4-C5-C6 172°; C5-C6-C7-C8 144°; C2-C3-S10-C11 -59°	7.18
4	C1-C2-C3-O4 13°; C2-C3-O4-C5 62°; C3-O4-C5-C6 174°; C5-C6-C7-C8 -146°; C2-C3-S10-C11 -175°	8.75
5	C1-C2-C3-O4 11°; C2-C3-O4-C5 63°; C3-O4-C5-C6 176°; C5-C6-C7-C8 -35°; C2-C3-S10-C11 -173°	15.99